# Bonds broken and formed, computed (isolated molecules, 298.15 K, bond dissociation enthalpies in kJ/mol, from a machine-learned potential, ±3 kJ/mol)

COC(=O)CNC(=O)OC[N+](=O)[O-] + hydrogen ([H][H]) -> methyl formate (COC=O) + CNC(=O)OC[N+](=O)[O-]: ΔH -10.0 kJ/mol
  broken: C-C in COC(=O)CNC(=O)OC[N+](=O)[O-] 368.2, H-H in hydrogen ([H][H]) 435.4
  formed: C-H in methyl formate (COC=O) 415.9, C-H in CNC(=O)OC[N+](=O)[O-] 397.7

COC(=O)CNC(=O)OCc1ccccc1 + hydrogen fluoride (F) -> COC(=O)CNC(=O)OCF + benzene (c1ccccc1): ΔH 40.9 kJ/mol
  broken: C-C in COC(=O)CNC(=O)OCc1ccccc1 425.8, F-H in hydrogen fluoride (F) 570.3
  formed: C-F in COC(=O)CNC(=O)OCF 484.2, C-H in benzene (c1ccccc1) 471.0